Reaction thermochemistry (calculated, isolated molecules, 298.15 K, machine-learned potential, ±0.6 kcal/mol):

reaction	type	heat of reaction (kcal/mol)	Gibbs energy of reaction (kcal/mol)
CC(S)O[N+](=O)[O-] + chlorine, ClCl -> CC(S)(Cl)O[N+](=O)[O-] + hydrogen chloride, Cl	chlorination of a saturated carbon	-24.1	-23.2
CC(S)O[N+](=O)[O-] + chlorine, ClCl -> O=[N+]([O-])OC(S)CCl + hydrogen chloride, Cl	chlorination of a saturated carbon	-24.8	-24.7
CC(=O)CCC(C)O + hydroxylamine, NO -> CC(CCC(C)O)=NO + water, O	oxime formation	-9.7	-8.3
CC(=O)CCC(C)O -> C=CCCC(C)=O + water, O	loss of water	13.3	1.1
C=CN1C=CC=CC1 + water, O -> C=CN1C=CCC(O)C1	addition of water to the C=C bond	-8.1	3.5
C=CN1C=CC=CC1 + 1,3-butadiene, C=CC=C -> C1=CCN(C2CC=CCC2)C=C1	Diels-Alder reaction with 1,3-butadiene	-32.9	-18.1
CP(C)C1CCOC1=O + chlorine, ClCl -> CP(C)C1CC(Cl)OC1=O + hydrogen chloride, Cl	chlorination of a saturated carbon	-31.2	-30.7
CP(C)C1CCOC1=O + chlorine, ClCl -> CP(CCl)C1CCOC1=O + hydrogen chloride, Cl	chlorination of a saturated carbon	-27.1	-26.7
C#CCC(C=C)C(=O)O + chlorine, ClCl -> C#CCC(Cl)(C=C)C(=O)O + hydrogen chloride, Cl	chlorination of a saturated carbon	-25.7	-24.4
C#CCC(C=C)C(=O)O + methane, C -> propyne, C#CC + C=CC(C)C(=O)O	exchange of groups with methane	1.5	0.7
NC(=O)C(=O)C1CC1 + methane, C -> acetylcyclopropane, CC(=O)C1CC1 + formamide, NC=O	exchange of groups with methane	6.3	3.7
NC(=O)C(=O)C1CC1 + chlorine, ClCl -> NC(=O)C(=O)C1CC1Cl + hydrogen chloride, Cl	chlorination of a saturated carbon	-26.8	-26.2
CC(Br)CC(=O)O -> CC=CC(=O)O + hydrogen bromide, Br	loss of hydrogen bromide	15.2	4.5
CC(Br)CC(=O)O -> CC(C)Br + carbon dioxide, O=C=O	loss of carbon dioxide	-7.7	-18.2
CC(C)CSCC(N)=O + methane, C -> propane, CCC + CCSCC(N)=O	exchange of groups with methane	4.8	2.7
CC(C)CSCC(N)=O + methane, C -> ethane, CC + CCCSCC(N)=O	exchange of groups with methane	4.6	3.2